# Conformers (calculated, isolated molecules, atoms numbered as in the SMILES, hydrogens last, ±0.4 kJ/mol)

## C=C[C@@H](N/C=C\Oc1ccccc1)[C@H]1CO1

conformer  shape                                                                                       relative energy (kJ/mol)
1          C1-C2-C3-N4 119°; C2-C3-N4-C5 -63°; C3-N4-C5-C6 147°; C5-C6-O7-C8 -141°; C6-O7-C8-C9 -163°  0.0
2          C1-C2-C3-N4 127°; C2-C3-N4-C5 -63°; C3-N4-C5-C6 -145°; C5-C6-O7-C8 145°; C6-O7-C8-C9 162°   0.5
3          C1-C2-C3-N4 120°; C2-C3-N4-C5 -64°; C3-N4-C5-C6 147°; C5-C6-O7-C8 138°; C6-O7-C8-C9 -18°    1.2
4          C1-C2-C3-N4 -113°; C2-C3-N4-C5 -73°; C3-N4-C5-C6 142°; C5-C6-O7-C8 -141°; C6-O7-C8-C9 21°   3.4
5          C1-C2-C3-N4 126°; C2-C3-N4-C5 -64°; C3-N4-C5-C6 -147°; C5-C6-O7-C8 74°; C6-O7-C8-C9 2°      7.1

## CO[C@@](O)(COc1ccccc1)[C@H]1CO1

conformer  shape                                                                                                                        relative energy (kJ/mol)
1          C1-O2-C3-O4 -67°; O2-C3-O4-H19 -136°; O2-C3-C5-O6 53°; C3-C5-O6-C7 -178°; C5-O6-C7-C8 178°; hydrogen bond O4-H···O15 1.99 Å  0.0
2          C1-O2-C3-O4 62°; O2-C3-O4-H19 -159°; O2-C3-C5-O6 66°; C3-C5-O6-C7 -179°; C5-O6-C7-C8 -2°; hydrogen bond O4-H···O15 2.11 Å    2.9
3          C1-O2-C3-O4 -59°; O2-C3-O4-H19 100°; O2-C3-C5-O6 -85°; C3-C5-O6-C7 -177°; C5-O6-C7-C8 -1°                                    2.9
4          C1-O2-C3-O4 58°; O2-C3-O4-H19 77°; O2-C3-C5-O6 -86°; C3-C5-O6-C7 -105°; C5-O6-C7-C8 -156°                                    3.6
5          C1-O2-C3-O4 38°; O2-C3-O4-H19 76°; O2-C3-C5-O6 -77°; C3-C5-O6-C7 -180°; C5-O6-C7-C8 0°                                       4.9

## COC(=O)[C@@H]1CC[C@@H]2CCCCC[C@@H]21

conformer  shape                               relative energy (kJ/mol)
1          C1-O2-C3-O4 0°; O2-C3-C5-C6 -179°   0.0
2          C1-O2-C3-O4 0°; O2-C3-C5-C6 6°      3.9
3          C1-O2-C3-O4 1°; O2-C3-C5-C6 -16°    4.4
4          C1-O2-C3-O4 -2°; O2-C3-C5-C6 28°    5.3
5          C1-O2-C3-O4 -1°; O2-C3-C5-C6 -112°  5.8

## COC(=O)[C@@H]1CC[C@@H]2CCCCC[C@H]21

conformer  shape                              relative energy (kJ/mol)
1          C1-O2-C3-O4 1°; O2-C3-C5-C6 -169°  0.0
2          C1-O2-C3-O4 1°; O2-C3-C5-C6 -167°  0.5
3          C1-O2-C3-O4 -1°; O2-C3-C5-C6 -83°  1.1
4          C1-O2-C3-O4 -1°; O2-C3-C5-C6 -86°  1.9
5          C1-O2-C3-O4 1°; O2-C3-C5-C6 -153°  2.0

## C=C(C)C(=O)O

conformer  shape                                relative energy (kJ/mol)
1          C1-C2-C4-O5 179°; C2-C4-O6-H12 180°  0.0
2          C1-C2-C4-O5 153°; C2-C4-O6-H12 -8°   22.5
3          C1-C2-C4-O5 0°; C2-C4-O6-H12 0°      25.4

## C[C@@]1(C(=O)[C@@H](CCO)CC(=O)c2ccc(C(N)=O)nn2)CO1

conformer  shape                                                                                                                     relative energy (kJ/mol)
1          C1-C2-C3-O4 22°; C2-C3-C5-C6 99°; C3-C5-C6-C7 -65°; C5-C6-C7-O8 -62°; C6-C7-O8-H31 83°; hydrogen bond O8-H···O22 1.96 Å   0.0
2          C1-C2-C3-O4 40°; C2-C3-C5-C6 150°; C3-C5-C6-C7 89°; C5-C6-C7-O8 -47°; C6-C7-O8-H31 -30°; hydrogen bond O8-H···O4 1.93 Å   22.3
3          C1-C2-C3-O4 48°; C2-C3-C5-C6 161°; C3-C5-C6-C7 88°; C5-C6-C7-O8 -51°; C6-C7-O8-H31 -31°; hydrogen bond O8-H···O4 1.99 Å   25.3
4          C1-C2-C3-O4 142°; C2-C3-C5-C6 173°; C3-C5-C6-C7 -172°; C5-C6-C7-O8 -67°; C6-C7-O8-H31 -62°                                29.5
5          C1-C2-C3-O4 -133°; C2-C3-C5-C6 54°; C3-C5-C6-C7 74°; C5-C6-C7-O8 -58°; C6-C7-O8-H31 99°; hydrogen bond O8-H···O11 1.93 Å  31.1